Bond lengths and angles of CO[C@H](N)Cc1ccc(Cl)cc1, computed (gas phase, atoms numbered as in the SMILES, hydrogens last):

bond	length (Å)
C1-O2	1.408
O2-C3	1.424
C3-N4	1.436
C3-C5	1.525
C5-C6	1.504
C6:C7	1.394
C7:C8	1.391
C8:C9	1.387
C9-Cl10	1.733
C9:C11	1.389
C11:C12	1.389
C12:C6	1.396

angle	value (degrees)
C1-O2-C3	113.2
O2-C3-N4	115.5
O2-C3-C5	106.1
N4-C3-C5	110.4
C3-C5-C6	112.9
C5-C6-C7	120.7
C5-C6-C12	120.8
C7-C6-C12	118.4
C6-C7-C8	121.3
C7-C8-C9	119.0
C8-C9-Cl10	119.5
C8-C9-C11	121.0
Cl10-C9-C11	119.4
C9-C11-C12	119.2